## Bonds broken and formed (calculated, isolated molecules, 298.15 K, bond dissociation enthalpies in kJ/mol, machine-learned potential, ±2 kJ/mol)

CC(=O)c1ccc(Cl)nc1 + N (ammonia) -> CC(N)=O (acetamide) + Clc1ccccn1 (2-chloropyridine): ΔH -26.1 kJ/mol
  broken: C-C in CC(=O)c1ccc(Cl)nc1 413.6, N-H in N (ammonia) 448.6
  formed: C-N in CC(N)=O (acetamide) 410.2, C-H in Clc1ccccn1 (2-chloropyridine) 478.1

CSc1ccnc(C(=O)O)n1 + N (ammonia) -> NO (hydroxylamine) + CSc1ccnc(C=O)n1: ΔH 260.7 kJ/mol
  broken: O-C in CSc1ccnc(C(=O)O)n1 463.1, N-H in N (ammonia) 448.6
  formed: O-N in NO (hydroxylamine) 265.9, C-H in CSc1ccnc(C=O)n1 385.1

CC(=O)N1CC(Cc2ccccc2)CC1=O + N (ammonia) -> CN (methylamine) + O=CN1CC(Cc2ccccc2)CC1=O: ΔH 70.0 kJ/mol
  broken: C-C in CC(=O)N1CC(Cc2ccccc2)CC1=O 379.9, N-H in N (ammonia) 448.6
  formed: C-N in CN (methylamine) 352.4, C-H in O=CN1CC(Cc2ccccc2)CC1=O 406.1

C=CC(OC(F)(F)F)SC=CCOC + ClCl (chlorine) -> COCCl + C=CC(OC(F)(F)F)SC=CCl: ΔH -98.1 kJ/mol
  broken: C-C in C=CC(OC(F)(F)F)SC=CCOC 408.4, Cl-Cl in ClCl (chlorine) 242.0
  formed: C-Cl in COCCl 349.0, C-Cl in C=CC(OC(F)(F)F)SC=CCl 399.5

COC(=O)CC(C)CN + N (ammonia) -> CC(N)CN + COC(C)=O (methyl acetate): ΔH 30.3 kJ/mol
  broken: C-C in COC(=O)CC(C)CN 361.0, N-H in N (ammonia) 448.6
  formed: C-N in CC(N)CN 367.2, C-H in COC(C)=O (methyl acetate) 412.1